**Bonds broken and formed, calculated (gas phase, 298.15 K, bond dissociation enthalpies in kJ/mol, ±2 kJ/mol)**

C#CCNCC(N)=O + OO → NC(=O)O + C#CCNCO: ΔH -291.6 kJ/mol
  broken: C-C in C#CCNCC(N)=O 344.6, O-O in OO 209.5
  formed: C-O in NC(=O)O 457.1, C-O in C#CCNCO 388.6

C#CCNCOC + ClCl → Cl + C#CCNC(Cl)OC: ΔH -147.9 kJ/mol
  broken: H-C in C#CCNCOC 395.9, Cl-Cl in ClCl 242.0
  formed: H-Cl in Cl 431.1, C-Cl in C#CCNC(Cl)OC 354.7

C#CCNCOC(C)=O + C → CCNCOC(C)=O + C#C: ΔH 18.7 kJ/mol
  broken: C-C in C#CCNCOC(C)=O 486.7, C-H in C 438.0
  formed: C-C in CCNCOC(C)=O 348.8, C-H in C#C 557.2

C#CCNCS + ClCl → Cl + C#CCNC(S)Cl: ΔH -127.1 kJ/mol
  broken: H-C in C#CCNCS 379.7, Cl-Cl in ClCl 242.0
  formed: H-Cl in Cl 431.1, C-Cl in C#CCNC(S)Cl 317.7